Computed geometry (gas phase, Å, at the energy minimum)

37
C15H20FN
H 2.189 -1.123 2.039
H 2.538 -0.646 -1.329
C -4.100 -0.906 -0.946
H -0.215 -3.738 -0.407
C 1.405 -0.407 1.780
N 1.853 0.891 2.242
H 1.139 2.757 2.768
H 1.782 -2.636 0.133
H 0.942 3.841 0.789
H -0.871 -0.512 -1.904
C -2.695 -2.587 0.054
C -3.951 -2.024 -0.132
C 1.366 2.844 0.654
C -2.986 -0.364 -1.578
H 2.823 1.055 2.019
C 0.892 -2.026 -0.004
F 0.981 0.846 -2.499
H 0.519 -0.694 2.351
H -5.077 -0.469 -1.095
H 2.590 1.795 -1.787
C 1.042 2.058 1.934
C -1.727 -0.924 -1.388
H -2.583 -3.459 0.686
H 3.012 0.368 0.013
H -4.812 -2.459 0.355
C 1.071 -0.565 0.279
H 0.123 -0.065 0.099
C 0.826 2.293 -0.668
C 2.158 0.071 -0.601
C -1.564 -2.035 -0.554
H 2.449 2.990 0.593
H 0.673 3.118 -1.365
C -0.244 -2.656 -0.327
H -0.157 1.846 -0.508
H -3.095 0.492 -2.230
H -0.005 1.744 1.916
C 1.710 1.290 -1.383

Structure: F[C@H]1CCCNC[C@H](/C=C\c2ccccc2)C1

37
C15H20FN
H 2.262 0.163 -0.604
H 0.032 1.993 1.593
H 0.168 -1.527 3.012
C 0.160 0.502 -0.666
H 0.295 1.587 -0.698
H -1.948 0.699 -0.936
H -1.343 -0.885 -1.372
C -0.355 -1.027 5.023
H -0.242 -2.042 5.375
C 0.106 -1.384 -3.682
C 1.798 0.297 -2.657
H 1.564 -0.185 -4.726
H -1.114 2.079 6.135
F 3.198 0.448 -2.701
C 1.462 -0.692 -3.765
H 0.048 -2.132 -4.475
H -1.801 1.269 -3.034
H -0.887 -0.248 6.955
H 1.388 1.281 -2.861
H -0.138 -0.984 0.933
C -0.017 0.083 0.762
H 2.240 -1.457 -3.726
C -0.264 0.573 3.206
H -2.009 -1.070 -3.738
H -0.709 2.595 3.758
H 0.036 -1.942 -2.746
N -1.061 0.615 -2.838
H 1.369 -1.228 -1.176
C -1.095 -0.464 -3.817
C -0.129 -0.735 3.685
C -0.841 1.287 5.453
C -1.126 0.188 -1.442
H -1.090 -0.007 -4.808
C -0.062 0.930 1.796
C -0.715 -0.018 5.913
C 1.431 -0.138 -1.242
C -0.612 1.577 4.113

Structure: F[C@H]1CCCNC[C@@H](/C=C/c2ccccc2)C1

29
C13H13F3
H -3.129 -2.255 -0.271
H -2.427 -3.385 0.903
F 4.142 3.295 1.561
C -0.971 -2.446 -0.561
H -1.479 -0.358 -0.960
F 3.097 2.409 3.219
H -0.329 4.053 -0.992
C -2.285 -4.003 -1.281
C 0.318 -0.421 0.129
C 1.180 3.755 0.501
H 1.404 4.805 0.613
C -0.081 1.978 -0.534
C 0.205 3.327 -0.396
H 2.117 0.731 1.715
H -3.205 -4.214 -1.820
H -0.832 1.667 -1.246
C 0.596 1.017 0.227
C -0.731 -0.984 -0.482
C -2.349 -3.000 -0.111
C -1.253 -3.073 -1.952
H -0.414 -3.519 -2.482
H -1.740 -2.347 -2.604
C 2.954 3.244 2.184
C 1.579 1.454 1.117
H -0.168 -2.990 -0.062
H 1.037 -1.069 0.621
F 2.729 4.464 2.684
H -1.830 -4.943 -0.974
C 1.862 2.808 1.254

Structure: FC(F)(F)c1cccc(/C=C/C2CCC2)c1